Interaction energies of C#CC1=CC1 and CC(C)=O (acetone), C···C (calculated, gas phase, molecules kept rigid in the shapes that they have in contact, zero with the same shapes far apart, ±0.4 kJ/mol):

distance (Å): energy (kJ/mol)
3.02: -9.7
3.22: -17.2
3.42: -18.9
3.62: -18.0
3.82: -15.9
4.12: -12.6
4.42: -9.6
4.92: -6.0
5.42: -3.7
6.42: -1.5
7.42: -0.7
9.42: -0.2